# Conformers, computed (gas phase, atoms numbered as in the SMILES, hydrogens last, from a machine-learned potential, ±0.1 kcal/mol)

## C[C@H](c1csnn1)[C@@H]1CCCc2ccccc21

conformer,shape,energy above the lowest (kcal/mol)
1,C1-C2-C3-C4 125°; C1-C2-C8-C9 -54°,0.00
2,C1-C2-C3-C4 122°; C1-C2-C8-C9 -51°,0.01
3,C1-C2-C3-C4 -8°; C1-C2-C8-C9 69°,0.49
4,C1-C2-C3-C4 -62°; C1-C2-C8-C9 -160°,0.75
5,C1-C2-C3-C4 -11°; C1-C2-C8-C9 60°,1.25

## C[C@H](c1n[nH]c(OC(F)(F)F)n1)C1CCCCCC1

conformer,shape,energy above the lowest (kcal/mol)
1,C1-C2-C3-N4 -7°; N5-C6-O7-C8 -178°; C6-O7-C8-F9 60°; C1-C2-C13-C14 -72°,0.00
2,C1-C2-C3-N4 126°; N5-C6-O7-C8 -178°; C6-O7-C8-F9 180°; C1-C2-C13-C14 52°,0.27
3,C1-C2-C3-N4 115°; N5-C6-O7-C8 169°; C6-O7-C8-F9 -57°; C1-C2-C13-C14 173°,0.31
4,C1-C2-C3-N4 -19°; N5-C6-O7-C8 -174°; C6-O7-C8-F9 -64°; C1-C2-C13-C14 -161°,0.41
5,C1-C2-C3-N4 -14°; N5-C6-O7-C8 -169°; C6-O7-C8-F9 -66°; C1-C2-C13-C14 -160°,0.46

## C[C@H](c1nc(B(O)O)[nH]c1NNC#N)[Si](C)(C)C

conformer,shape,energy above the lowest (kcal/mol)
1,C1-C2-C3-N4 -46°; N4-C5-B6-O7 0°; C5-B6-O7-H23 0°; C5-B6-O8-H24 179°; N9-C10-N11-N12 -67°,0.00
2,C1-C2-C3-N4 141°; N4-C5-B6-O7 0°; C5-B6-O7-H23 0°; C5-B6-O8-H24 -180°; N9-C10-N11-N12 -90°,2.12
3,C1-C2-C3-N4 -36°; N4-C5-B6-O7 -180°; C5-B6-O7-H23 180°; C5-B6-O8-H24 0°; N9-C10-N11-N12 -29°,2.30
4,C1-C2-C3-N4 141°; N4-C5-B6-O7 0°; C5-B6-O7-H23 0°; C5-B6-O8-H24 180°; N9-C10-N11-N12 -68°,6.41
5,C1-C2-C3-N4 -34°; N4-C5-B6-O7 -156°; C5-B6-O7-H23 12°; C5-B6-O8-H24 -177°; N9-C10-N11-N12 -27°,10.69

## C[C@H](c1nc(C(C)(C)C)ns1)[C@@H]1CCC[C@](/C=N/O)(NO)C1

conformer,shape,energy above the lowest (kcal/mol)
1,C1-C2-C3-N4 -55°; N4-C5-C6-C7 -179°; C1-C2-C12-C13 -178°; C15-C16-C17-N18 128°; C17-N18-O19-H44 -178°; C2 on C12 equatorial; C17 on C16 axial; N20 on C16 equatorial,0.00
2,C1-C2-C3-N4 -47°; N4-C5-C6-C7 -55°; C1-C2-C12-C13 -173°; C15-C16-C17-N18 128°; C17-N18-O19-H44 -178°; C2 on C12 equatorial; C17 on C16 axial; N20 on C16 equatorial,0.06
3,C1-C2-C3-N4 162°; N4-C5-C6-C7 56°; C1-C2-C12-C13 -161°; C15-C16-C17-N18 130°; C17-N18-O19-H44 -178°; C2 on C12 equatorial; C17 on C16 axial; N20 on C16 equatorial,0.09
4,C1-C2-C3-N4 -36°; N4-C5-C6-C7 -60°; C1-C2-C12-C13 57°; C15-C16-C17-N18 133°; C17-N18-O19-H44 179°; C2 on C12 equatorial; C17 on C16 axial; N20 on C16 equatorial,0.23
5,C1-C2-C3-N4 174°; N4-C5-C6-C7 179°; C1-C2-C12-C13 57°; C15-C16-C17-N18 -6°; C17-N18-O19-H44 -179°; C2 on C12 equatorial; C17 on C16 axial; N20 on C16 equatorial,1.24

## C[C@H](c1nc(C(N)=O)no1)c1nonc1C(F)(F)F

conformer,shape,energy above the lowest (kcal/mol)
1,C1-C2-C3-N4 -107°; N4-C5-C6-N7 -1°; C5-C6-N7-H24 -2°; C1-C2-C11-N12 1°; N14-C15-C16-F17 -41°,0.00
2,C1-C2-C3-N4 -135°; N4-C5-C6-N7 4°; C5-C6-N7-H24 2°; C1-C2-C11-N12 -106°; N14-C15-C16-F17 163°,0.41
3,C1-C2-C3-N4 -113°; N4-C5-C6-N7 -179°; C5-C6-N7-H24 1°; C1-C2-C11-N12 3°; N14-C15-C16-F17 -45°,0.48
4,C1-C2-C3-N4 0°; N4-C5-C6-N7 -177°; C5-C6-N7-H24 1°; C1-C2-C11-N12 -101°; N14-C15-C16-F17 127°,0.70
5,C1-C2-C3-N4 -140°; N4-C5-C6-N7 -180°; C5-C6-N7-H24 -179°; C1-C2-C11-N12 -124°; N14-C15-C16-F17 -24°,1.16

## C[C@H](c1nc(Cl)ns1)[C@H]1CSCC[C@@H]1[Si](C)(C)C

conformer,shape,energy above the lowest (kcal/mol)
1,C1-C2-C3-N4 -59°; C1-C2-C9-C10 176°; C13-C14-Si15-C16 68°; C2 on C9 axial; Si15 on C14 axial,0.00
2,C1-C2-C3-N4 -60°; C1-C2-C9-C10 175°; C13-C14-Si15-C16 -59°; C2 on C9 axial; Si15 on C14 axial,0.08
3,C1-C2-C3-N4 166°; C1-C2-C9-C10 73°; C13-C14-Si15-C16 -86°; C2 on C9 equatorial; Si15 on C14 equatorial,0.23
4,C1-C2-C3-N4 -32°; C1-C2-C9-C10 75°; C13-C14-Si15-C16 149°; C2 on C9 equatorial; Si15 on C14 equatorial,0.59
5,C1-C2-C3-N4 -57°; C1-C2-C9-C10 171°; C13-C14-Si15-C16 168°,1.43